Computed bond dissociation enthalpy by substituent (isolated molecules, 298.15 K, ±0.02 eV)

substituent,molecule,product,bond dissociation enthalpy (eV)
H,CC(=O)OC(C)CCCl,CC(=O)OC(C)[CH]CCl + [H],4.296
dihydroxyboryl,CC(CCCl)OC(=O)CB(O)O,CC([CH]CCl)OC(=O)CB(O)O + [H],4.302
formyl,CC(CCCl)OC(=O)CC=O,CC([CH]CCl)OC(=O)CC=O + [H],4.323
methoxymethyl,COCCC(=O)OC(C)CCCl,COCCC(=O)OC(C)[CH]CCl + [H],4.327
nitro,CC(CCCl)OC(=O)C[N+](=O)[O-],CC([CH]CCl)OC(=O)C[N+](=O)[O-] + [H],4.340
trifluoromethyl,CC(CCCl)OC(=O)CC(F)(F)F,CC([CH]CCl)OC(=O)CC(F)(F)F + [H],4.342